# Geometry and vibrations, computed (gas phase, Å, at the energy minimum)

## CS[C@@H]1C[C@@H](N)OC1=O, C5H9NO2S

Vibrational wavenumbers, cm⁻¹: 64, 98, 132, 165, 172, 251, 280, 342, 370, 500, 521, 617, 656, 694, 736, 787, 810, 860, 934, 970, 985, 992, 1014, 1052, 1138, 1208, 1216, 1240, 1260, 1304, 1344, 1365, 1376, 1462, 1471, 1490, 1493, 1676, 1828, 3052, 3058, 3098, 3110, 3132, 3144, 3160, 3528, 3620
Zero-point energy: 381.5 kJ/mol
Entropy at 298.15 K (vibrations below 60 cm^-1 counted as 60): 400.1 J/(mol K)
Rotational constants (GHz): 2.496, 1.037, 0.824

18
C5H9NO2S
O -0.8141 0.2446 -1.4036
H 1.7553 1.2470 0.3867
O -1.2927 -1.8283 -0.6964
C 1.2418 0.5877 -0.3088
H -1.5156 -1.2444 3.4121
C 0.5106 -0.5684 0.3532
H -0.4083 2.0020 -0.4248
C 0.1345 1.3089 -1.0650
H 1.9697 0.2058 -1.0267
H -0.4271 -2.3311 2.5283
H 1.0497 1.3712 -2.8609
H -1.8849 -1.6944 1.7306
H -0.1423 2.4863 -2.6828
H 1.1059 -1.4657 0.5007
S -0.1660 -0.0109 1.9415
C -0.6280 -0.8342 -0.6146
N 0.6021 1.9984 -2.2072
C -1.0909 -1.4744 2.4378

## CS[C@@H]1C[C@H](N)OC1=O, C5H9NO2S

Vibrational wavenumbers, cm⁻¹: 68, 109, 119, 161, 182, 246, 301, 358, 407, 469, 500, 642, 674, 734, 762, 773, 838, 881, 893, 950, 983, 991, 1028, 1046, 1143, 1165, 1204, 1241, 1261, 1309, 1346, 1364, 1386, 1456, 1470, 1490, 1498, 1676, 1827, 3053, 3080, 3107, 3127, 3141, 3146, 3164, 3502, 3603
Zero-point energy: 382.0 kJ/mol
Entropy at 298.15 K (vibrations below 60 cm^-1 counted as 60): 397.7 J/(mol K)
Rotational constants (GHz): 2.049, 1.238, 0.957

18
C5H9NO2S
H -3.2749 -0.8282 1.4403
H 0.9538 1.2809 -1.9435
H 2.4752 -2.0260 -0.0332
H -3.0076 0.8681 0.9945
C 0.6193 0.3714 -1.4480
H 0.2524 -0.3215 -2.2006
C 1.7761 -0.2371 -0.6510
H -1.9031 0.0689 2.1370
O 0.1232 1.4638 1.8805
N 1.7274 -1.6561 -0.6022
S -1.5428 -0.6683 -0.1349
H 0.8435 -1.9811 -0.2291
H -0.9811 1.6246 -0.5889
C 0.4468 0.9251 0.8597
C -2.5196 -0.0685 1.2544
O 1.6686 0.3889 0.6675
H 2.7491 0.0695 -1.0221
C -0.4064 0.7257 -0.3803

## CS[C@@H]1C[C@H](NC(C)=O)C(=O)O1, C7H11NO3S

Vibrational wavenumbers, cm⁻¹: 30, 44, 56, 72, 106, 119, 143, 162, 189, 252, 280, 353, 393, 436, 483, 528, 582, 614, 638, 673, 717, 739, 824, 866, 943, 968, 982, 987, 1014, 1031, 1045, 1062, 1103, 1170, 1208, 1214, 1251, 1281, 1325, 1333, 1356, 1362, 1398, 1411, 1477, 1480, 1493, 1494, 1499, 1541, 1747, 1846, 3018, 3052, 3060, 3063, 3071, 3144, 3146, 3155, 3158, 3164, 3610
Zero-point energy: 478.3 kJ/mol
Entropy at 298.15 K (vibrations below 60 cm^-1 counted as 60): 484.8 J/(mol K)
Rotational constants (GHz): 1.755, 0.408, 0.351

23
C7H11NO3S
C 2.4872 -1.9741 3.1244
C -0.4484 -1.4841 -0.2297
C 1.2688 -0.6704 1.0619
C 0.5559 0.5398 0.4686
H -2.7184 3.2403 -2.1810
O -1.3268 -2.2056 -0.6047
H 1.2371 1.3397 0.2005
S 1.4819 -0.5105 2.8208
H 0.5734 -0.1732 -1.5543
H 3.4175 -1.9232 2.5633
H -2.1586 -0.0555 -1.2753
H -2.4809 2.1710 -3.5560
C -0.1424 -0.0852 -0.7293
H 2.7140 -1.9851 4.1872
O 0.4244 -1.8106 0.7419
N -1.3509 0.5395 -1.1844
O -0.2318 2.3254 -1.9725
C -1.2810 1.7143 -1.8705
H -0.1888 0.9176 1.1707
H 1.9358 -2.8730 2.8646
C -2.5716 2.2038 -2.4722
H -3.4318 1.6137 -2.1654
H 2.2351 -0.8547 0.5914

## CS[C@@H]1C[C@H](O)C(=O)O1, C5H8O3S

Vibrational wavenumbers, cm⁻¹: 64, 86, 112, 162, 185, 246, 297, 363, 370, 418, 527, 586, 625, 727, 738, 814, 847, 950, 982, 986, 1022, 1031, 1093, 1160, 1181, 1214, 1270, 1285, 1327, 1354, 1362, 1398, 1427, 1476, 1493, 1498, 1850, 2991, 3052, 3063, 3074, 3145, 3152, 3158, 3774
Zero-point energy: 346.5 kJ/mol
Entropy at 298.15 K (vibrations below 60 cm^-1 counted as 60): 402.2 J/(mol K)
Rotational constants (GHz): 3.040, 0.847, 0.709

17
C5H8O3S
O 2.5172 1.4347 -0.2609
O 0.5823 0.4317 -0.8194
H -0.2972 -1.3883 -0.4626
C 1.6034 0.7128 0.0141
O 1.9022 0.7314 2.4114
C -2.1403 -0.3019 -2.2345
C 1.4006 -0.0066 1.3353
C -0.4178 -0.3596 -0.1217
H -3.1310 -0.0369 -2.5940
H 1.9055 -0.9779 1.2520
C -0.1023 -0.1998 1.3632
S -2.0613 0.2039 -0.5070
H -0.5666 0.7071 1.7522
H -0.4350 -1.0537 1.9446
H -1.3916 0.2260 -2.8180
H -2.0052 -1.3773 -2.3253
H 2.6371 1.2544 2.0707

## CS[C@@H]1C[C@@H](OC(C)=O)OC1=O, C7H10O4S

Vibrational wavenumbers, cm⁻¹: 38, 49, 55, 91, 94, 132, 167, 171, 208, 244, 261, 370, 407, 492, 523, 561, 602, 660, 702, 737, 775, 795, 880, 921, 941, 983, 989, 999, 1026, 1039, 1073, 1096, 1117, 1161, 1214, 1234, 1258, 1300, 1347, 1359, 1376, 1405, 1420, 1471, 1480, 1487, 1488, 1500, 1828, 1860, 3051, 3060, 3068, 3076, 3142, 3143, 3157, 3165, 3168, 3185
Zero-point energy: 446.2 kJ/mol
Entropy at 298.15 K (vibrations below 60 cm^-1 counted as 60): 476.4 J/(mol K)
Rotational constants (GHz): 1.976, 0.407, 0.391

22
C7H10O4S
H 1.1972 -2.8966 2.4857
H 1.7276 -4.3811 1.6778
H -1.1596 4.6604 -0.0745
C -0.5023 0.4021 -1.2392
O -0.8634 1.4066 -0.3074
O 0.9102 0.3081 -1.2876
S 0.3235 -3.1448 0.2556
H -0.3096 3.5949 1.0691
O -0.5877 2.9638 -1.9179
H -2.0381 3.3923 0.8235
C -1.1059 3.6563 0.3298
H 2.4898 -2.8310 1.2540
C -0.8210 2.6899 -0.7754
H -0.8453 0.6768 -2.2296
H -1.9434 -0.8363 -0.1916
O 2.5140 -0.8184 -0.2030
C -0.9911 -0.9300 -0.7026
H -1.0939 -1.6318 -1.5302
C 0.1560 -1.3552 0.2038
C 1.5644 -3.3138 1.5502
C 1.3534 -0.6398 -0.4083
H 0.0250 -0.9723 1.2176

## CS[C@@H]1C[C@H](OC(C)=O)OC1=O, C7H10O4S

Vibrational wavenumbers, cm⁻¹: 33, 50, 60, 87, 91, 120, 170, 174, 203, 237, 268, 355, 394, 484, 519, 577, 602, 633, 698, 718, 740, 792, 885, 917, 956, 984, 993, 1008, 1026, 1072, 1078, 1116, 1144, 1174, 1217, 1236, 1257, 1306, 1333, 1357, 1389, 1407, 1431, 1472, 1480, 1487, 1498, 1500, 1830, 1855, 3041, 3052, 3068, 3074, 3116, 3141, 3144, 3152, 3169, 3186
Zero-point energy: 446.0 kJ/mol
Entropy at 298.15 K (vibrations below 60 cm^-1 counted as 60): 478.6 J/(mol K)
Rotational constants (GHz): 2.222, 0.384, 0.354

22
C7H10O4S
C 2.0463 -2.9260 2.3135
H -1.7821 0.8284 -1.3764
O 0.9347 -3.3780 0.2245
C -0.9793 1.1078 -0.6890
C -0.1110 -0.9463 0.1339
H -2.2337 3.1590 -2.3896
S -1.1425 2.8463 -0.2648
H 2.8908 -2.2398 2.3093
O 0.9286 1.3352 -2.2105
H -1.4713 4.6285 -1.7601
O 0.6608 -1.3711 1.2256
H -0.4631 3.3706 -2.5122
H -0.4929 0.7382 1.3791
C 1.1746 -2.6366 1.1338
C -1.3439 3.5588 -1.9074
H -0.6523 -1.7926 -0.2816
H -1.9739 -0.0865 0.8635
H 2.3965 -3.9499 2.2597
C 0.3362 0.7411 -1.3625
C -0.9823 0.2251 0.5509
O 0.7701 -0.4515 -0.8728
H 1.4898 -2.7607 3.2332